Computed tautomers (gas phase, 298.15 K, machine-learned potential, ±2 kJ/mol)

| tautomer A | tautomer B | ΔH (A to B) (kJ/mol) | ΔG (A to B) (kJ/mol) |
| --- | --- | --- | --- |
| CN(C)C1CC(c2ccccc2)C(=O)O1 | CN(C)C1CC(c2ccccc2)=C(O)O1 | 72 | 71 |
| O=C(OCC(F)(F)F)C(O)S | O=C(S)C(O)OCC(F)(F)F | 29 | 31 |
| O=C(OCC(F)(F)F)C(O)S | OC(S)=C(O)OCC(F)(F)F | 100 | 99 |
| O=C(OCC(F)(F)F)C(O)S | OC(=S)C(O)OCC(F)(F)F | 54 | 55 |
| COC(=O)C(N)C(C)(C)C | COC(O)C(=N)C(C)(C)C | 84 | 85 |
| COC(=O)C(N)C(C)(C)C | COC(O)=C(N)C(C)(C)C | 123 | 123 |
| NCCNC(=O)c1cccc(O)c1 | NCCN=C(O)C1=CC=CC(=O)C1 | 113 | 113 |
| NCCNC(=O)c1cccc(O)c1 | NCCN=C(O)c1cccc(O)c1 | 45 | 49 |
| NCCNC(=O)c1cccc(O)c1 | NCCNC(=O)C1=CC=CC(=O)C1 | 75 | 72 |
| CC(=O)Nc1cscc1Cc1ccccc1 | CC(O)=Nc1cscc1Cc1ccccc1 | 41 | 45 |
| CC(=O)Nc1cscc1Cc1ccccc1 | C=C(O)Nc1cscc1Cc1ccccc1 | 106 | 108 |
| N#Cc1ccc(-c2ccc(N)o2)cc1 | N#Cc1ccc(C2=CCC(=N)O2)cc1 | 21 | 22 |